Electron affinities of radicals, calculated (gas phase, 298.15 K, ±0.5 kcal/mol)

radical: anion | electron affinity (kcal/mol)
NC1=NC=C(F)[N]1: Nc1ncc(F)[n-]1 | 46.2
O=C([CH]OC(F)(F)F)OC(=O)CB(O)O: O=C([CH-]OC(F)(F)F)OC(=O)CB(O)O | 74.0
O=C([CH]B(O)O)OC(=O)COC(F)(F)F: O=C([CH-]B(O)O)OC(=O)COC(F)(F)F | 80.6
[O]B(O)CC(=O)OC(=O)COC(F)(F)F: O=C(COC(F)(F)F)OC(=O)CB([O-])O | 91.3
[C]#CN1CC(NC(C)=O)CC1=O: [C-]#CN1CC(NC(C)=O)CC1=O | 69.5
C#CN1CC([N]C(C)=O)CC1=O: C#CN1CC([N-]C(C)=O)CC1=O | 77.1
C#CN1CC(NC([CH2])=O)CC1=O: C#CN1CC(NC([CH2-])=O)CC1=O | 47.2
C#CN1CC(NC(C)=O)[CH]C1=O: C#CN1CC(NC(C)=O)[CH-]C1=O | 55.6
CN(C)COC(=O)[C](N)N(C)C: CN(C)COC(=O)[C-](N)N(C)C | 23.7
CN(C)COC(=O)C([NH])N(C)C: CN(C)COC(=O)C([NH-])N(C)C | 37.6
CC[N]C(=O)C(N)[N+](=O)[O-]: CC[N-]C(=O)C(N)[N+](=O)[O-] | 77.7
COCC([O])CS(C)(=O)=O: COCC([O-])CS(C)(=O)=O | 66.7
COCC(O)[CH]S(C)(=O)=O: COCC(O)[CH-]S(C)(=O)=O | 54.5
[CH2]S(=O)(=O)CC(O)COC: [CH2-]S(=O)(=O)CC(O)COC | 58.2
[CH2]S(=O)(=O)c1ncc(C=C)cn1: C=Cc1cnc(S([CH2-])(=O)=O)nc1 | 57.3
[O]C(=O)COC(=O)O: O=C([O-])COC(=O)O | 90.6
O=C(O)[CH]OC(=O)O: O=C(O)[CH-]OC(=O)O | 46.2
[O]C(=O)OCC(=O)O: O=C(O)COC(=O)[O-] | 106.2
[CH2]C(=O)C1NC(=O)C1C(N)=O: [CH2-]C(=O)C1NC(=O)C1C(N)=O | 57.3
CC(=O)[C]1NC(=O)C1C(N)=O: CC(=O)[C-]1NC(=O)C1C(N)=O | 44.5
CC(=O)C1[N]C(=O)C1C(N)=O: CC(=O)C1[N-]C(=O)C1C(N)=O | 81.7
CC(=O)C1NC(=O)[C]1C(N)=O: CC(=O)C1NC(=O)[C-]1C(N)=O | 68.2
CC(=O)C1NC(=O)C1C([NH])=O: CC(=O)C1NC(=O)C1C([NH-])=O | 79.0